Bond lengths and angles, computed (gas phase, atoms numbered as in the SMILES, hydrogens last):

**COC(=O)C[C@@H](N=O)SC**

bond: length (Å)
C1-O2: 1.434
O2-C3: 1.338
C3=O4: 1.204
C3-C5: 1.509
C5-C6: 1.514
C6-N7: 1.490
N7=O8: 1.210
C6-S9: 1.800
S9-C10: 1.799

angle: value (degrees)
C1-O2-C3: 114.4
O2-C3-O4: 124.0
O2-C3-C5: 111.1
O4-C3-C5: 124.8
C3-C5-C6: 111.0
C5-C6-N7: 109.1
C5-C6-S9: 109.8
N7-C6-S9: 104.4
C6-N7-O8: 112.6
C6-S9-C10: 99.3

**COC(=O)C[C@@H](N=O)[N+](=O)[O-]**

bond: length (Å)
C1-O2: 1.437
O2-C3: 1.331
C3=O4: 1.204
C3-C5: 1.509
C5-C6: 1.505
C6-N7: 1.511
N7=O8: 1.200
C6-N9: 1.494
N9=O10: 1.218
N9-O11: 1.220

angle: value (degrees)
C1-O2-C3: 114.3
O2-C3-O4: 124.7
O2-C3-C5: 111.2
O4-C3-C5: 124.0
C3-C5-C6: 110.3
C5-C6-N7: 110.2
C5-C6-N9: 112.7
N7-C6-N9: 104.4
C6-N7-O8: 111.0
C6-N9-O10: 115.3
C6-N9-O11: 118.3
O10-N9-O11: 126.3